**Conformers, computed (isolated molecules, atoms numbered as in the SMILES, hydrogens last, machine-learned potential, ±0.4 kJ/mol)**

NC[C@H]1CO[C@@H](C=O)C1

conformer: shape, energy above the lowest (kJ/mol)
1: H10-N1-C2-C3 -174°; N1-C2-C3-C4 59°; O5-C6-C7-O8 147°, 0.0
2: H10-N1-C2-C3 175°; N1-C2-C3-C4 -179°; O5-C6-C7-O8 -146°, 1.7
3: H10-N1-C2-C3 -171°; N1-C2-C3-C4 -69°; O5-C6-C7-O8 2°, 2.4
4: H10-N1-C2-C3 -60°; N1-C2-C3-C4 180°; O5-C6-C7-O8 -150°, 3.1
5: H10-N1-C2-C3 58°; N1-C2-C3-C4 64°; O5-C6-C7-O8 -149°, 3.3

NC[C@H]1CO[C@H](CN)C1

1: H10-N1-C2-C3 177°; N1-C2-C3-C4 -66°; O5-C6-C7-N8 59°; C6-C7-N8-H20 65°, 0.0
2: H10-N1-C2-C3 -171°; N1-C2-C3-C4 68°; O5-C6-C7-N8 58°; C6-C7-N8-H20 66°, 0.9
3: H10-N1-C2-C3 -69°; N1-C2-C3-C4 -176°; O5-C6-C7-N8 59°; C6-C7-N8-H20 64°, 1.1
4: H10-N1-C2-C3 54°; N1-C2-C3-C4 69°; O5-C6-C7-N8 -57°; C6-C7-N8-H20 -175°, 1.2
5: H10-N1-C2-C3 -70°; N1-C2-C3-C4 -176°; O5-C6-C7-N8 63°; C6-C7-N8-H20 -175°, 1.4

NC[C@H]1CO[C@@H](CN)C1

1: H10-N1-C2-C3 68°; N1-C2-C3-C4 62°; O5-C6-C7-N8 58°; C6-C7-N8-H20 179°, 0.0
2: H10-N1-C2-C3 -174°; N1-C2-C3-C4 178°; O5-C6-C7-N8 59°; C6-C7-N8-H20 -64°, 0.4
3: H10-N1-C2-C3 -59°; N1-C2-C3-C4 -180°; O5-C6-C7-N8 58°; C6-C7-N8-H20 178°, 1.3
4: H10-N1-C2-C3 -60°; N1-C2-C3-C4 63°; O5-C6-C7-N8 58°; C6-C7-N8-H20 -66°, 1.6
5: H10-N1-C2-C3 65°; N1-C2-C3-C4 60°; O5-C6-C7-N8 -63°; C6-C7-N8-H20 59°, 2.0

NC[C@H]1CO[C@H](N)C1

1: H9-N1-C2-C3 66°; N1-C2-C3-C4 61°; O5-C6-N7-H17 -60°, 0.0
2: H9-N1-C2-C3 -176°; N1-C2-C3-C4 178°; O5-C6-N7-H17 57°, 0.2
3: H9-N1-C2-C3 -55°; N1-C2-C3-C4 -179°; O5-C6-N7-H17 60°, 0.5
4: H9-N1-C2-C3 48°; N1-C2-C3-C4 -61°; O5-C6-N7-H17 -62°, 1.4
5: H9-N1-C2-C3 -59°; N1-C2-C3-C4 -179°; O5-C6-N7-H17 57°, 1.4

NC[C@H]1CO[C@H](O)C1

1: H9-N1-C2-C3 -177°; N1-C2-C3-C4 61°; O5-C6-O7-H17 55°, 0.0
2: H9-N1-C2-C3 177°; N1-C2-C3-C4 -65°; O5-C6-O7-H17 59°, 0.2
3: H9-N1-C2-C3 -64°; N1-C2-C3-C4 -179°; O5-C6-O7-H17 56°, 1.9
4: H9-N1-C2-C3 -61°; N1-C2-C3-C4 62°; O5-C6-O7-H17 56°, 2.6
5: H9-N1-C2-C3 -163°; N1-C2-C3-C4 -60°; O5-C6-O7-H17 55°, 4.3

NC[C@H]1CO[C@H](OS(=O)(=O)O)C1

1: H13-N1-C2-C3 -174°; N1-C2-C3-C4 -66°; O5-C6-O7-S8 64°; C6-O7-S8-O9 174°; O7-S8-O11-H21 53°; hydrogen bond O11-H···O5 1.93 Å, 0.0
2: H13-N1-C2-C3 168°; N1-C2-C3-C4 64°; O5-C6-O7-S8 63°; C6-O7-S8-O9 40°; O7-S8-O11-H21 54°; hydrogen bond O11-H···O5 1.95 Å, 2.3
3: H13-N1-C2-C3 157°; N1-C2-C3-C4 65°; O5-C6-O7-S8 65°; C6-O7-S8-O9 41°; O7-S8-O11-H21 54°; hydrogen bond O11-H···O5 1.95 Å, 3.6
4: H13-N1-C2-C3 58°; N1-C2-C3-C4 -63°; O5-C6-O7-S8 63°; C6-O7-S8-O9 175°; O7-S8-O11-H21 56°; hydrogen bond O11-H···O5 1.94 Å, 5.4
5: H13-N1-C2-C3 -175°; N1-C2-C3-C4 60°; O5-C6-O7-S8 147°; C6-O7-S8-O9 40°; O7-S8-O11-H21 -77°, 11.2